Heats of reaction, calculated (isolated molecules, 298.15 K, ±0.8 kcal/mol)

| reaction | type | reaction enthalpy (kcal/mol) |
| --- | --- | --- |
| COC1CCC1C(F)F + methane, C ⇌ COC1CCC1C + FCF | exchange of groups with methane | 9.0 |
| COC1CCC1C(F)F + hydrogen, [H][H] ⇌ CCC(COC)C(F)F | opening of the four-membered ring with hydrogen | -30.4 |
| COC1CCC1C(F)F + hydrogen, [H][H] ⇌ COCCCCC(F)F | opening of the four-membered ring with hydrogen | -30.2 |
| COC1CCC1C(F)F + chlorine, ClCl ⇌ COC1(Cl)CCC1C(F)F + hydrogen chloride, Cl | chlorination of a saturated carbon | -34.0 |
| O=C(O)C1CSC(S)([N+](=O)[O-])C1 + 3 hydrogen, [H][H] ⇌ NC1(S)CC(C(=O)O)CS1 + 2 water, O | reduction of the nitro group with hydrogen | -111.0 |
| O=C(O)C1CSC(S)([N+](=O)[O-])C1 + methanol, CO ⇌ COC(=O)C1CSC(S)([N+](=O)[O-])C1 + water, O | esterification with methanol | -5.4 |
| O=C(O)C1CSC(S)([N+](=O)[O-])C1 + hydrogen peroxide, OO ⇌ O=C(O)C1CS(=O)C(S)([N+](=O)[O-])C1 + water, O | oxidation of the sulfur atom with hydrogen peroxide | -49.1 |
| O=C(O)C1CSC(S)([N+](=O)[O-])C1 + methylamine, CN ⇌ CNC(=O)C1CSC(S)([N+](=O)[O-])C1 + water, O | condensation of the acid with methylamine | -8.2 |
| COC(=O)c1cnc(SC)cn1 + water, O ⇌ methanol, CO + CSc1cnc(C(=O)O)cn1 | hydrolysis of the C(=O)-O bond | 2.9 |
| COC(=O)c1cnc(SC)cn1 + chlorine, ClCl ⇌ CSc1cnc(C(=O)OCCl)cn1 + hydrogen chloride, Cl | chlorination of a saturated carbon | -27.9 |
| COC(=O)c1cnc(SC)cn1 + chlorine, ClCl ⇌ COC(=O)c1cnc(SC)c(Cl)n1 + hydrogen chloride, Cl | chlorination of the aromatic ring | -30.2 |
| COC(=O)c1cnc(SC)cn1 + nitric acid, O[N+](=O)[O-] ⇌ COC(=O)c1cnc(SC)c([N+](=O)[O-])n1 + water, O | nitration of the aromatic ring with nitric acid | -24.2 |
| C=CCC(=O)c1cccc(C=O)c1 + hydrogen cyanide, C#N ⇌ C=CCC(=O)c1cccc(C(O)C#N)c1 | addition of hydrogen cyanide to the carbonyl group | -9.5 |
| C=CCC(=O)c1cccc(C=O)c1 + hydroxylamine, NO ⇌ C=CCC(=O)c1cccc(C=NO)c1 + water, O | oxime formation | -12.9 |
| C=CCC(=O)c1cccc(C=O)c1 + hydroxylamine, NO ⇌ C=CCC(=NO)c1cccc(C=O)c1 + water, O | oxime formation | -11.0 |
| C=CCC(=O)c1cccc(C=O)c1 + chlorine, ClCl ⇌ C=CC(Cl)C(=O)c1cccc(C=O)c1 + hydrogen chloride, Cl | chlorination of a saturated carbon | -26.6 |
| O=C1C=CC(=O)C(C(=O)O)=C1 + hydrogen chloride, Cl ⇌ O=C1C=CC(=O)C(Cl)(C(=O)O)C1 | addition of hydrogen chloride to the C=C bond | -3.3 |
| O=C1C=CC(=O)C(C(=O)O)=C1 + hydrogen, [H][H] ⇌ O=C1C=CC(=O)C(C(=O)O)C1 | hydrogenation of the C=C bond | -23.5 |
| O=C1C=CC(=O)C(C(=O)O)=C1 + hydrogen bromide, Br ⇌ O=C(O)C1=CC(=O)C(Br)CC1=O | addition of hydrogen bromide to the C=C bond | -10.0 |
| O=C1C=CC(=O)C(C(=O)O)=C1 + hydrogen cyanide, C#N ⇌ N#CC1(O)C=CC(=O)C=C1C(=O)O | addition of hydrogen cyanide to the carbonyl group | -7.2 |
| CC(=O)CNC(=O)c1cccc(OC(C)=O)c1 + hydrogen, [H][H] ⇌ CC(=O)Oc1cccc(C(=O)NCC(C)O)c1 | hydrogenation of the C=O bond | -14.8 |
| CC(=O)CNC(=O)c1cccc(OC(C)=O)c1 + chlorine, ClCl ⇌ CC(=O)CNC(=O)c1ccc(Cl)c(OC(C)=O)c1 + hydrogen chloride, Cl | chlorination of the aromatic ring | -28.3 |
| CC(=O)CNC(=O)c1cccc(OC(C)=O)c1 + nitric acid, O[N+](=O)[O-] ⇌ CC(=O)CNC(=O)c1cc(OC(C)=O)cc([N+](=O)[O-])c1 + water, O | nitration of the aromatic ring with nitric acid | -29.0 |
| CC(=O)CNC(=O)c1cccc(OC(C)=O)c1 + chlorine, ClCl ⇌ CC(=O)Oc1cccc(C(=O)NC(Cl)C(C)=O)c1 + hydrogen chloride, Cl | chlorination of a saturated carbon | -28.3 |